Bonds broken and formed (computed, isolated molecules, 298.15 K, bond dissociation enthalpies in kcal/mol, from a machine-learned potential, ±0.5 kcal/mol)

C=CC1CC1NC(C)=O + hydrogen sulfide, S → C=CS + acetamidocyclopropane, CC(=O)NC1CC1; broken C-C in C=CC1CC1NC(C)=O 110.6, S-H in hydrogen sulfide, S 90.9; formed C-S in C=CS 86.2, C-H in acetamidocyclopropane, CC(=O)NC1CC1 109.1; ΔH 201.5 - 195.3 = 6.2 kcal/mol